## Heats of reaction, computed (isolated molecules, 298.15 K, ±0.03 eV)

| reaction | type | heat of reaction (eV) | Gibbs energy of reaction (eV) | log10 K |
| --- | --- | --- | --- | --- |
| COC(=O)N1CC(Cl)C(Br)CC1=O + Cl ⇌ COC(=O)N1CCC(Br)CC1=O + ClCl | reverse of the chlorination of a saturated carbon | 1.257 | 1.213 | -20.5 |
| COC(=O)N1CC=CCC1=O + Br ⇌ COC(=O)N1CCC(Br)CC1=O | reverse of the loss of hydrogen bromide | -0.718 | -0.222 | 3.7 |
| NC(Cl)NC(=S)NS + Cl ⇌ NCNC(=S)NS + ClCl | reverse of the chlorination of a saturated carbon | 1.289 | 1.273 | -21.5 |